# Bond lengths and angles of C=C[C@@H]1COC(=O)[C@H]1[N+](=O)[O-], computed (isolated molecules, atoms numbered as in the SMILES, hydrogens last)

bond,length (Å)
C1=C2,1.331
C2-C3,1.491
C3-C4,1.531
C4-O5,1.438
O5-C6,1.349
C6=O7,1.189
C6-C8,1.530
C8-N9,1.489
N9=O10,1.220
N9-O11,1.218
C8-C3,1.519

angle,value (degrees)
C1-C2-C3,123.5
C2-C3-C4,114.3
C2-C3-C8,115.0
C4-C3-C8,99.6
C3-C4-O5,105.8
C4-O5-C6,110.6
O5-C6-O7,124.4
O5-C6-C8,108.0
O7-C6-C8,127.6
C6-C8-N9,110.3
C6-C8-C3,103.4
N9-C8-C3,114.1
C8-N9-O10,117.0
C8-N9-O11,117.0